Calculated conformers (gas phase, atoms numbered as in the SMILES, hydrogens last, ±0.1 kcal/mol)

CC(C)C/C=N\CS

conformer: shape | ΔE (kcal/mol)
1: C1-C2-C4-C5 -169°; C2-C4-C5-N6 -115°; C5-N6-C7-S8 -83°; N6-C7-S8-H21 -57° | 0.00
2: C1-C2-C4-C5 -56°; C2-C4-C5-N6 -80°; C5-N6-C7-S8 106°; N6-C7-S8-H21 54° | 0.42
3: C1-C2-C4-C5 -65°; C2-C4-C5-N6 135°; C5-N6-C7-S8 -97°; N6-C7-S8-H21 66° | 0.56
4: C1-C2-C4-C5 -60°; C2-C4-C5-N6 -91°; C5-N6-C7-S8 -89°; N6-C7-S8-H21 -56° | 0.57

CC(C)C/C=N\Cc1ccccc1

1: C1-C2-C4-C5 -63°; C2-C4-C5-N6 127°; C5-N6-C7-C8 -81°; N6-C7-C8-C9 -44° | 0.00
2: C1-C2-C4-C5 63°; C2-C4-C5-N6 102°; C5-N6-C7-C8 -73°; N6-C7-C8-C9 -49° | 0.59
3: C1-C2-C4-C5 -169°; C2-C4-C5-N6 -114°; C5-N6-C7-C8 -81°; N6-C7-C8-C9 143° | 0.98
4: C1-C2-C4-C5 173°; C2-C4-C5-N6 144°; C5-N6-C7-C8 74°; N6-C7-C8-C9 37° | 1.05
5: C1-C2-C4-C5 67°; C2-C4-C5-N6 -113°; C5-N6-C7-C8 -92°; N6-C7-C8-C9 -60° | 1.06

CC(C)C/N=C\CBr

1: C1-C2-C4-N5 63°; C2-C4-N5-C6 -137°; N5-C6-C7-Br8 93° | 0.00
2: C1-C2-C4-N5 67°; C2-C4-N5-C6 -113°; N5-C6-C7-Br8 120° | 0.25
3: C1-C2-C4-N5 68°; C2-C4-N5-C6 -112°; N5-C6-C7-Br8 -102° | 0.31
4: C1-C2-C4-N5 179°; C2-C4-N5-C6 -87°; N5-C6-C7-Br8 114° | 0.73

CC(C)C/N=C/CC#N

1: C1-C2-C4-N5 -175°; C2-C4-N5-C6 -122°; N5-C6-C7-C8 -128° | 0.00
2: C1-C2-C4-N5 -60°; C2-C4-N5-C6 -121°; N5-C6-C7-C8 -128° | 0.39
3: C1-C2-C4-N5 -175°; C2-C4-N5-C6 125°; N5-C6-C7-C8 -127° | 0.47
4: C1-C2-C4-N5 63°; C2-C4-N5-C6 126°; N5-C6-C7-C8 133° | 0.53
5: C1-C2-C4-N5 62°; C2-C4-N5-C6 123°; N5-C6-C7-C8 -129° | 0.59

CC(C)C/N=C/CC1CC1

1: C1-C2-C4-N5 -61°; C2-C4-N5-C6 -121°; N5-C6-C7-C8 -120°; C6-C7-C8-C9 -152° | 0.00
2: C1-C2-C4-N5 61°; C2-C4-N5-C6 -121°; N5-C6-C7-C8 -117°; C6-C7-C8-C9 -152° | 0.06
3: C1-C2-C4-N5 -61°; C2-C4-N5-C6 -120°; N5-C6-C7-C8 -116°; C6-C7-C8-C9 79° | 0.06
4: C1-C2-C4-N5 -60°; C2-C4-N5-C6 -117°; N5-C6-C7-C8 124°; C6-C7-C8-C9 153° | 0.08
5: C1-C2-C4-N5 61°; C2-C4-N5-C6 125°; N5-C6-C7-C8 -119°; C6-C7-C8-C9 -154° | 0.17

CC(C)C/N=C/CC=O

1: C1-C2-C4-N5 -171°; C2-C4-N5-C6 -115°; N5-C6-C7-C8 -117°; C6-C7-C8-O9 2° | 0.00
2: C1-C2-C4-N5 -61°; C2-C4-N5-C6 -117°; N5-C6-C7-C8 -123°; C6-C7-C8-O9 -1° | 0.50
3: C1-C2-C4-N5 63°; C2-C4-N5-C6 -120°; N5-C6-C7-C8 -120°; C6-C7-C8-O9 -1° | 0.53
4: C1-C2-C4-N5 63°; C2-C4-N5-C6 124°; N5-C6-C7-C8 -98°; C6-C7-C8-O9 -114° | 0.89